Calculated deprotonation enthalpies (isolated molecules, 298.15 K, ±0.6 kcal/mol):

COc1cccc2ccc(C(=O)O)cc12

ion formed,atom,deprotonation enthalpy (kcal/mol)
COc1cccc2ccc(C(=O)[O-])cc12,O,340.3

COc1cccc2ccc(C(C)=O)cc12

ion formed,atom,deprotonation enthalpy (kcal/mol)
[CH2-]C(=O)c1ccc2cccc(OC)c2c1,C,362.9